Electron affinities of radicals (computed, gas phase, 298.15 K, machine-learned potential, ±0.02 eV)

radical	anion	electron affinity (eV)
C=CCN(C)C(=O)[CH]N	C=CCN(C)C(=O)[CH-]N	0.981
C=CCN(C)C(=O)C[NH]	C=CCN(C)C(=O)C[NH-]	1.256
CN(C)[C]1CC1=O	CN(C)[C-]1CC1=O	1.284
CCCC=N[O]	CCCC=N[O-]	1.470
CC(O[O])[N+](=O)[O-]	CC(O[O-])[N+](=O)[O-]	2.260
[O]C#[N+][O-]	[O-]C#[N+][O-]	2.436
O=C(O)[CH]CC(=O)O	O=C(O)[CH-]CC(=O)O	2.525
[O]C(=O)CCC(=O)O	O=C([O-])CCC(=O)O	4.372